**Conformers (calculated, isolated molecules, atoms numbered as in the SMILES, hydrogens last, machine-learned potential, ±0.1 kcal/mol)**

ClC/C=C/C=C\C1CC1

conformer,shape,energy above the lowest (kcal/mol)
1,Cl1-C2-C3-C4 118°; C3-C4-C5-C6 -177°; C5-C6-C7-C8 -145°,0.00
2,Cl1-C2-C3-C4 1°; C3-C4-C5-C6 179°; C5-C6-C7-C8 145°,0.76
3,Cl1-C2-C3-C4 -118°; C3-C4-C5-C6 179°; C5-C6-C7-C8 -36°,1.22
4,Cl1-C2-C3-C4 1°; C3-C4-C5-C6 42°; C5-C6-C7-C8 157°,1.91
5,Cl1-C2-C3-C4 -118°; C3-C4-C5-C6 -34°; C5-C6-C7-C8 -119°,2.38

ClC/C=C\C=C/C1CC1

conformer,shape,energy above the lowest (kcal/mol)
1,Cl1-C2-C3-C4 128°; C3-C4-C5-C6 53°; C5-C6-C7-C8 -139°,0.00
2,Cl1-C2-C3-C4 -116°; C3-C4-C5-C6 -179°; C5-C6-C7-C8 -78°,0.58
3,Cl1-C2-C3-C4 -116°; C3-C4-C5-C6 -180°; C5-C6-C7-C8 146°,0.64

ClC/C=C\C=C\C1CC1

conformer,shape,energy above the lowest (kcal/mol)
1,Cl1-C2-C3-C4 107°; C3-C4-C5-C6 179°; C5-C6-C7-C8 17°,0.00
2,Cl1-C2-C3-C4 -107°; C3-C4-C5-C6 -179°; C5-C6-C7-C8 -35°,0.24
3,Cl1-C2-C3-C4 -103°; C3-C4-C5-C6 42°; C5-C6-C7-C8 89°,1.98
4,Cl1-C2-C3-C4 -102°; C3-C4-C5-C6 41°; C5-C6-C7-C8 -23°,2.48
5,Cl1-C2-C3-C4 -132°; C3-C4-C5-C6 -42°; C5-C6-C7-C8 -89°,2.51